# Effects of one substituent (computed, gas phase, 298.15 K, from a machine-learned potential, ±2 kJ/mol)

## Bond dissociation enthalpy

substituent: molecule | product | bond dissociation enthalpy (kJ/mol)
dimethylamino: CN(C)c1cocc1CN | CN(C)c1[c]occ1CN + [H] | 497
aminomethyl: NCc1cocc1CN | NCc1[c]occ1CN + [H] | 499
formyl: NCc1cocc1C=O | NCc1co[c]c1C=O + [H] | 499
cyclopropyl: NCc1cocc1C1CC1 | NCc1co[c]c1C1CC1 + [H] | 499
ethyl: CCc1cocc1CN | CCc1[c]occ1CN + [H] | 500
H: NCc1ccoc1 | NCc1c[c]oc1 + [H] | 500
vinyl: C=Cc1cocc1CN | C=Cc1[c]occ1CN + [H] | 500
methylthio: CSc1cocc1CN | CSc1[c]occ1CN + [H] | 503
ethynyl: C#Cc1cocc1CN | C#Cc1[c]occ1CN + [H] | 503
trifluoromethyl: NCc1cocc1C(F)(F)F | NCc1co[c]c1C(F)(F)F + [H] | 506
hydroxy: NCc1cocc1O | NCc1co[c]c1O + [H] | 507
nitro: NCc1cocc1[N+](=O)[O-] | NCc1co[c]c1[N+](=O)[O-] + [H] | 510

substituent: molecule | product | bond dissociation enthalpy (kJ/mol)
trimethylsilyl: C[Si](C)(C)CC(=O)NCC1CO1 | C[Si](C)(C)CC(=O)[N]CC1CO1 + [H] | 455
H: CC(=O)NCC1CO1 | CC(=O)[N]CC1CO1 + [H] | 456
chloromethyl: O=C(CCCl)NCC1CO1 | O=C(CCCl)[N]CC1CO1 + [H] | 458
methoxymethyl: COCCC(=O)NCC1CO1 | COCCC(=O)[N]CC1CO1 + [H] | 459
4-methylphenyl: Cc1ccc(CC(=O)NCC2CO2)cc1 | Cc1ccc(CC(=O)[N]CC2CO2)cc1 + [H] | 460
4-methoxyphenyl: COc1ccc(CC(=O)NCC2CO2)cc1 | COc1ccc(CC(=O)[N]CC2CO2)cc1 + [H] | 460
methylthio: CSCC(=O)NCC1CO1 | CSCC(=O)[N]CC1CO1 + [H] | 462

## Proton affinity

substituent: molecule | product | proton affinity (kJ/mol)
H: COC(=S)CCl | COC(=[SH+])CCl | 833
methoxycarbonyl: COC(=O)COC(=S)CCl | COC(=O)COC(=[SH+])CCl | 839
dimethylphosphino: CP(C)COC(=S)CCl | CP(C)COC(=[SH+])CCl | 846
vinyl: C=CCOC(=S)CCl | C=CCOC(=[SH+])CCl | 847
2-furyl: S=C(CCl)OCc1ccco1 | [SH+]=C(CCl)OCc1ccco1 | 851
methoxymethyl: COCCOC(=S)CCl | COCCOC(=[SH+])CCl | 852